Computed conformers (gas phase, atoms numbered as in the SMILES, hydrogens last, from a machine-learned potential, ±0.004 eV):

**CN[C@@H]1CCO[C@@](/C=N/O)(/C=N/[C@@H]2CCOC2)N1**

conformer: shape | relative energy (eV)
- 1: C1-N2-C3-C4 -69°; O6-C7-C8-N9 23°; C8-N9-O10-H29 179°; O6-C7-C11-N12 118°; C11-N12-C13-C14 -128°; N2 on C3 axial; C8 on C7 axial; C11 on C7 equatorial | 0.000
- 2: C1-N2-C3-C4 -74°; O6-C7-C8-N9 114°; C8-N9-O10-H29 -180°; O6-C7-C11-N12 114°; C11-N12-C13-C14 -122°; N2 on C3 axial; C8 on C7 axial; C11 on C7 equatorial | 0.020
- 3: C1-N2-C3-C4 -69°; O6-C7-C8-N9 23°; C8-N9-O10-H29 179°; O6-C7-C11-N12 118°; C11-N12-C13-C14 -124°; N2 on C3 axial; C8 on C7 axial; C11 on C7 equatorial | 0.029
- 4: C1-N2-C3-C4 64°; O6-C7-C8-N9 -129°; C8-N9-O10-H29 180°; O6-C7-C11-N12 -13°; C11-N12-C13-C14 -129°; N2 on C3 equatorial; C8 on C7 equatorial; C11 on C7 axial | 0.054
- 5: C1-N2-C3-C4 -70°; O6-C7-C8-N9 22°; C8-N9-O10-H29 180°; O6-C7-C11-N12 115°; C11-N12-C13-C14 69°; N2 on C3 axial; C8 on C7 axial; C11 on C7 equatorial | 0.114

**CN[C@@H]1CCO[C@@](/C=N\O)(/C=N\[C@@H]2CCOC2)N1**

- 1: C1-N2-C3-C4 -70°; O6-C7-C8-N9 65°; C8-N9-O10-H29 177°; O6-C7-C11-N12 -177°; C11-N12-C13-C14 -133°; N2 on C3 axial; C8 on C7 axial; C11 on C7 equatorial | 0.000
- 2: C1-N2-C3-C4 -176°; O6-C7-C8-N9 173°; C8-N9-O10-H29 -176°; O6-C7-C11-N12 -52°; C11-N12-C13-C14 -141°; N2 on C3 axial; C8 on C7 axial; C11 on C7 equatorial | 0.009
- 3: C1-N2-C3-C4 -79°; O6-C7-C8-N9 176°; C8-N9-O10-H29 -178°; O6-C7-C11-N12 -48°; C11-N12-C13-C14 -142°; N2 on C3 equatorial; C8 on C7 equatorial; C11 on C7 axial; hydrogen bond N18-H···O10 2.26 Å | 0.025
- 4: C1-N2-C3-C4 -158°; O6-C7-C8-N9 -146°; C8-N9-O10-H29 3°; O6-C7-C11-N12 -180°; C11-N12-C13-C14 -109°; hydrogen bond O10-H···N18 1.84 Å | 0.116
- 5: C1-N2-C3-C4 -76°; O6-C7-C8-N9 -177°; C8-N9-O10-H29 -176°; O6-C7-C11-N12 21°; C11-N12-C13-C14 -169°; N2 on C3 axial; C8 on C7 axial; C11 on C7 equatorial | 0.186

**CN[C@@H]1CCO[C@@](/C=N\O)(/C=N\[C@H]2CCOC2)N1**

- 1: C1-N2-C3-C4 -165°; O6-C7-C8-N9 168°; C8-N9-O10-H29 -178°; O6-C7-C11-N12 -47°; C11-N12-C13-C14 109°; N2 on C3 equatorial; C8 on C7 equatorial; C11 on C7 axial | 0.000
- 2: C1-N2-C3-C4 49°; O6-C7-C8-N9 176°; C8-N9-O10-H29 -178°; O6-C7-C11-N12 -56°; C11-N12-C13-C14 138°; N2 on C3 equatorial; C8 on C7 equatorial; C11 on C7 axial | 0.078
- 3: C1-N2-C3-C4 -165°; O6-C7-C8-N9 1°; C8-N9-O10-H29 -4°; O6-C7-C11-N12 -49°; C11-N12-C13-C14 105°; N2 on C3 equatorial; C8 on C7 equatorial; C11 on C7 axial; hydrogen bond O10-H···O6 1.73 Å | 0.095
- 4: C1-N2-C3-C4 -74°; O6-C7-C8-N9 163°; C8-N9-O10-H29 -175°; O6-C7-C11-N12 -53°; C11-N12-C13-C14 116°; N2 on C3 axial; C8 on C7 axial; C11 on C7 equatorial | 0.144